# Calculated isomers of C14H17NO2 (isolated molecules, 298.15 K, ±1.1 kJ/mol)

| isomer | enthalpy above the lowest of these (kJ/mol) |
| --- | --- |
| CC(=O)NCC(=O)/C=C/CCc1ccccc1 | 0 |
| CC(=O)NCC(=O)/C=C\CCc1ccccc1 | 8 |